**Computed bond dissociation enthalpies (gas phase, 298.15 K, ±0.02 eV)**

CN(C=CCO)CC=O:

bond: radicals formed | bond dissociation enthalpy (eV)
C-N: C[N]C=CCO + [CH2]C=O | 2.659
C-N: [CH3] + O=CC[N]C=CCO | 2.994
C-C: [CH2]N(C)C=CCO + [CH]=O | 3.146
C-H: CN([CH]C=O)C=CCO + [H] | 3.267
C-O: [CH2]C=CN(C)CC=O + [OH] | 3.416
C-H: CN(C=C[CH]O)CC=O + [H] | 3.439
C-H: CN(C=CCO)C[C]=O + [H] | 3.803
C-H: [CH2]N(C=CCO)CC=O + [H] | 3.963
C-N: C[N]CC=O + [CH]=CCO | 4.163
C-C: [CH]=CN(C)CC=O + [CH2]O | 4.303
O-H: CN(C=CC[O])CC=O + [H] | 4.592
C-H: CN([C]=CCO)CC=O + [H] | 4.621
C-H: CN(C=[C]CO)CC=O + [H] | 4.786

Nc1nnns1:

N-H: [NH]c1nnns1 + [H] | 4.212
C-N: [NH2] + [c]1nnns1 | 4.808